Conformers, calculated (gas phase, atoms numbered as in the SMILES, hydrogens last, machine-learned potential, ±0.1 kcal/mol):

CC/C=C/C=C\C=C\OC:

conformer,shape,relative energy (kcal/mol)
1,C1-C2-C3-C4 0°; C3-C4-C5-C6 -180°; C5-C6-C7-C8 180°; C7-C8-O9-C10 0°,0.00
2,C1-C2-C3-C4 118°; C3-C4-C5-C6 179°; C5-C6-C7-C8 -179°; C7-C8-O9-C10 -171°,1.89
3,C1-C2-C3-C4 1°; C3-C4-C5-C6 -179°; C5-C6-C7-C8 179°; C7-C8-O9-C10 170°,2.00
4,C1-C2-C3-C4 118°; C3-C4-C5-C6 -41°; C5-C6-C7-C8 177°; C7-C8-O9-C10 0°,2.93

N#C[C@](O)(CC(N)=O)[N+](=O)[O-]:

conformer,shape,relative energy (kcal/mol)
1,C2-C3-O4-H12 -168°; C2-C3-C5-C6 -178°; C3-C5-C6-N7 144°; C5-C6-N7-H15 -179°; C2-C3-N9-O10 -115°; hydrogen bond O4-H···O8 1.82 Å,0.00
2,C2-C3-O4-H12 99°; C2-C3-C5-C6 -177°; C3-C5-C6-N7 -150°; C5-C6-N7-H15 -179°; C2-C3-N9-O10 -106°; hydrogen bond O4-H···O10 1.94 Å,2.88
3,C2-C3-O4-H12 78°; C2-C3-C5-C6 58°; C3-C5-C6-N7 41°; C5-C6-N7-H15 180°; C2-C3-N9-O10 79°; hydrogen bond O4-H···O11 2.04 Å; hydrogen bond N7-H···O4 2.11 Å,4.17
4,C2-C3-O4-H12 47°; C2-C3-C5-C6 -60°; C3-C5-C6-N7 -171°; C5-C6-N7-H15 177°; C2-C3-N9-O10 -46°,4.87

SCC[C@H](Cl)Br:

conformer,shape,relative energy (kcal/mol)
1,H7-S1-C2-C3 -65°; S1-C2-C3-C4 -60°; C2-C3-C4-Cl5 -63°,0.00
2,H7-S1-C2-C3 81°; S1-C2-C3-C4 -58°; C2-C3-C4-Cl5 -58°,0.01
3,H7-S1-C2-C3 66°; S1-C2-C3-C4 178°; C2-C3-C4-Cl5 62°,0.86
4,H7-S1-C2-C3 64°; S1-C2-C3-C4 -179°; C2-C3-C4-Cl5 -63°,0.95
5,H7-S1-C2-C3 -66°; S1-C2-C3-C4 -175°; C2-C3-C4-Cl5 -63°,0.99